## Conformers, computed (isolated molecules, atoms numbered as in the SMILES, hydrogens last, ±0.004 eV)

### C=C/C=C(\C)C(=O)CO

conformer: shape, ΔE (eV)
- 1: C1-C2-C3-C4 -180°; C3-C4-C6-O7 -3°; C4-C6-C8-O9 179°; C6-C8-O9-H19 0°; hydrogen bond O9-H···O7 1.98 Å, 0.000
- 2: C1-C2-C3-C4 -36°; C3-C4-C6-O7 -180°; C4-C6-C8-O9 -179°; C6-C8-O9-H19 -1°; hydrogen bond O9-H···O7 1.96 Å, 0.084
- 3: C1-C2-C3-C4 -179°; C3-C4-C6-O7 180°; C4-C6-C8-O9 -63°; C6-C8-O9-H19 -66°, 0.145
- 4: C1-C2-C3-C4 179°; C3-C4-C6-O7 162°; C4-C6-C8-O9 -60°; C6-C8-O9-H19 53°, 0.190

### C=C[C@H](O)[Si](C)(C)c1ccc(C)c(/C=C/[N+](=O)[O-])c1

- 1: C1-C2-C3-O4 13°; C2-C3-O4-H24 54°; C2-C3-Si5-C6 180°; C3-Si5-C8-C9 -127°; C11-C13-C14-C15 160°, 0.000
- 2: C1-C2-C3-O4 -131°; C2-C3-O4-H24 55°; C2-C3-Si5-C6 -64°; C3-Si5-C8-C9 -119°; C11-C13-C14-C15 159°, 0.016
- 3: C1-C2-C3-O4 14°; C2-C3-O4-H24 54°; C2-C3-Si5-C6 -52°; C3-Si5-C8-C9 -58°; C11-C13-C14-C15 -161°, 0.017
- 4: C1-C2-C3-O4 -130°; C2-C3-O4-H24 54°; C2-C3-Si5-C6 -64°; C3-Si5-C8-C9 -128°; C11-C13-C14-C15 -172°, 0.024
- 5: C1-C2-C3-O4 -130°; C2-C3-O4-H24 54°; C2-C3-Si5-C6 172°; C3-Si5-C8-C9 58°; C11-C13-C14-C15 158°, 0.032

### C=C[C@H](O)[Si](C)(C)c1ccc(C)c(/C=C\[N+](=O)[O-])c1

- 1: C1-C2-C3-O4 12°; C2-C3-O4-H24 77°; C2-C3-Si5-C6 75°; C3-Si5-C8-C9 130°; C11-C13-C14-C15 -140°, 0.000
- 2: C1-C2-C3-O4 -133°; C2-C3-O4-H24 41°; C2-C3-Si5-C6 173°; C3-Si5-C8-C9 -127°; C11-C13-C14-C15 137°, 0.008
- 3: C1-C2-C3-O4 13°; C2-C3-O4-H24 51°; C2-C3-Si5-C6 62°; C3-Si5-C8-C9 -69°; C11-C13-C14-C15 -139°, 0.051
- 4: C1-C2-C3-O4 14°; C2-C3-O4-H24 54°; C2-C3-Si5-C6 70°; C3-Si5-C8-C9 -59°; C11-C13-C14-C15 -141°, 0.052
- 5: C1-C2-C3-O4 6°; C2-C3-O4-H24 148°; C2-C3-Si5-C6 -64°; C3-Si5-C8-C9 -133°; C11-C13-C14-C15 139°; hydrogen bond O4-H···O18 2.20 Å, 0.056

### CSc1cc(S)c(CNO)c(/C(C#N)=C/N)c1/C=N/O

- 1: C1-S2-C3-C4 -109°; C4-C5-S6-H25 -148°; C5-C7-C8-N9 -73°; C7-C8-N9-O10 -177°; C8-N9-O10-H29 -129°, 0.000
- 2: C1-S2-C3-C4 114°; C4-C5-S6-H25 148°; C5-C7-C8-N9 66°; C7-C8-N9-O10 70°; C8-N9-O10-H29 -124°, 0.036
- 3: C1-S2-C3-C4 -115°; C4-C5-S6-H25 -8°; C5-C7-C8-N9 -88°; C7-C8-N9-O10 170°; C8-N9-O10-H29 119°, 0.065
- 4: C1-S2-C3-C4 111°; C4-C5-S6-H25 -144°; C5-C7-C8-N9 -74°; C7-C8-N9-O10 -171°; C8-N9-O10-H29 -126°, 0.073

### CSc1cc(S)c(CNO)c(/C(C#N)=C/N)c1/C=N\O

- 1: C1-S2-C3-C4 -10°; C4-C5-S6-H25 -148°; C5-C7-C8-N9 -75°; C7-C8-N9-O10 -176°; C8-N9-O10-H29 -129°, 0.000
- 2: C1-S2-C3-C4 105°; C4-C5-S6-H25 -148°; C5-C7-C8-N9 -75°; C7-C8-N9-O10 -177°; C8-N9-O10-H29 -129°, 0.012
- 3: C1-S2-C3-C4 104°; C4-C5-S6-H25 -147°; C5-C7-C8-N9 -75°; C7-C8-N9-O10 -171°; C8-N9-O10-H29 -125°, 0.112

### CSc1cc(S)c(CNO)c(/C(C#N)=C\N)c1/C=N/O

- 1: C1-S2-C3-C4 -100°; C4-C5-S6-H25 -147°; C5-C7-C8-N9 -73°; C7-C8-N9-O10 -177°; C8-N9-O10-H29 -130°, 0.000
- 2: C1-S2-C3-C4 -12°; C4-C5-S6-H25 -138°; C5-C7-C8-N9 -99°; C7-C8-N9-O10 60°; C8-N9-O10-H29 130°, 0.015
- 3: C1-S2-C3-C4 -10°; C4-C5-S6-H25 142°; C5-C7-C8-N9 71°; C7-C8-N9-O10 76°; C8-N9-O10-H29 -118°, 0.038
- 4: C1-S2-C3-C4 -114°; C4-C5-S6-H25 -139°; C5-C7-C8-N9 -97°; C7-C8-N9-O10 59°; C8-N9-O10-H29 131°, 0.050
- 5: C1-S2-C3-C4 123°; C4-C5-S6-H25 146°; C5-C7-C8-N9 69°; C7-C8-N9-O10 73°; C8-N9-O10-H29 -121°, 0.074